## Electron affinities of radicals (computed, gas phase, 298.15 K, from a machine-learned potential, ±0.5 kcal/mol)

| radical | anion | electron affinity (kcal/mol) |
| --- | --- | --- |
| CC(=O)[CH]OCc1ccccc1 | CC(=O)[CH-]OCc1ccccc1 | 37.5 |
| [CH2]C(=O)COCc1ccccc1 | [CH2-]C(=O)COCc1ccccc1 | 48.5 |